A distorted molecule: calculated forces (kcal/mol/Å, ±0.2) and positions (Å); atoms in the order of the SMILES, hydrogens last

# C=C[C@@H](O)/C=C\F

Energy above the relaxed shape: 49.1 kcal/mol

14
forces, positions
C -299.6 -132.0 -177.3 -1.254 -1.605 -1.118
C 296.4 78.7 201.7 -0.303 -1.264 -0.524
C -8.1 95.2 25.9 0.254 0.110 -0.464
O -39.8 -145.2 -6.7 -0.590 1.005 -1.257
C 11.3 -38.2 -39.3 0.157 0.757 1.027
C 46.6 -45.8 -134.3 1.178 1.162 1.761
F -45.5 1.5 14.1 2.510 1.103 1.263
H 24.0 44.1 3.9 -1.699 -2.679 -1.115
H 15.2 -9.1 10.1 -1.865 -0.919 -1.738
H -26.5 6.5 -30.3 0.335 -1.876 0.207
H -17.7 -18.9 8.4 1.304 0.277 -0.813
H 49.1 119.4 10.2 -0.305 1.834 -1.220
H -3.9 0.4 -2.6 -0.817 0.784 1.489
H -1.5 43.3 116.4 1.188 1.454 2.684

Bond to hydrogen, length, relaxed length, force on H away from its neighbour:
C1–H8 1.163 1.079 -49.9
C1–H9 1.108 1.079 -19.7
C2–H10 1.147 1.084 -37.5
C3–H11 1.119 1.093 -22.0
O4–H12 0.877 0.959 129.2
C5–H13 1.078 1.081 2.4
C6–H14 0.968 1.079 124.0